Bond lengths and angles, computed (gas phase, atoms numbered as in the SMILES, hydrogens last)

N#Cc1ccc(CO[SiH2]CO)cc1:

| bond | length (Å) |
| --- | --- |
| N1#C2 | 1.158 |
| C2-C3 | 1.434 |
| C3:C4 | 1.395 |
| C4:C5 | 1.388 |
| C5:C6 | 1.392 |
| C6-C7 | 1.507 |
| C7-O8 | 1.416 |
| O8-Si9 | 1.641 |
| Si9-C10 | 1.875 |
| C10-O11 | 1.433 |
| C6:C12 | 1.394 |
| C12:C13 | 1.386 |
| C13:C3 | 1.397 |
| C4-H14 | 1.080 |
| C5-H15 | 1.080 |
| C7-H16 | 1.093 |
| C7-H17 | 1.091 |
| Si9-H18 | 1.477 |
| Si9-H19 | 1.471 |
| C10-H20 | 1.095 |
| C10-H21 | 1.096 |
| O11-H22 | 0.958 |
| C12-H23 | 1.082 |
| C13-H24 | 1.080 |

| angle | value (degrees) |
| --- | --- |
| N1-C2-C3 | 179.8 |
| C2-C3-C4 | 120.0 |
| C2-C3-C13 | 119.9 |
| C4-C3-C13 | 120.1 |
| C3-C4-C5 | 119.8 |
| C4-C5-C6 | 120.5 |
| C5-C6-C7 | 121.0 |
| C5-C6-C12 | 119.4 |
| C7-C6-C12 | 119.6 |
| C6-C7-O8 | 112.1 |
| C7-O8-Si9 | 122.1 |
| O8-Si9-C10 | 111.5 |
| Si9-C10-O11 | 106.9 |
| C6-C12-C13 | 120.7 |

c1ncc2[nH]ccc2n1:

| bond | length (Å) |
| --- | --- |
| C1:N2 | 1.348 |
| N2:C3 | 1.328 |
| C3:C4 | 1.386 |
| C4:N5 | 1.371 |
| N5:C6 | 1.375 |
| C6:C7 | 1.368 |
| C7:C8 | 1.427 |
| C8:N9 | 1.343 |
| N9:C1 | 1.325 |
| C8:C4 | 1.410 |
| C1-H10 | 1.081 |
| C3-H11 | 1.083 |
| N5-H12 | 1.001 |
| C6-H13 | 1.076 |
| C7-H14 | 1.075 |

| angle | value (degrees) |
| --- | --- |
| N2-C1-N9 | 128.2 |
| C1-N2-C3 | 117.4 |
| N2-C3-C4 | 119.5 |
| C3-C4-N5 | 133.7 |
| C3-C4-C8 | 118.6 |
| N5-C4-C8 | 107.6 |
| C4-N5-C6 | 108.5 |
| N5-C6-C7 | 110.3 |
| C6-C7-C8 | 106.2 |
| C7-C8-N9 | 130.9 |
| C7-C8-C4 | 107.3 |
| N9-C8-C4 | 121.8 |
| C8-N9-C1 | 114.3 |

CCN1CCN(N(C)C)CC1:

| bond | length (Å) |
| --- | --- |
| C1-C2 | 1.518 |
| C2-N3 | 1.457 |
| N3-C4 | 1.457 |
| C4-C5 | 1.516 |
| C5-N6 | 1.452 |
| N6-N7 | 1.429 |
| N7-C8 | 1.457 |
| N7-C9 | 1.449 |
| N6-C10 | 1.458 |
| C10-C11 | 1.516 |
| C11-N3 | 1.456 |
| C1-H12 | 1.089 |
| C1-H13 | 1.088 |
| C1-H14 | 1.089 |
| C2-H15 | 1.103 |
| C2-H16 | 1.091 |
| C4-H17 | 1.102 |
| C4-H18 | 1.091 |
| C5-H19 | 1.088 |
| C5-H20 | 1.101 |
| C8-H21 | 1.089 |
| C8-H22 | 1.098 |
| C8-H23 | 1.088 |
| C9-H24 | 1.089 |
| C9-H25 | 1.100 |
| C9-H26 | 1.086 |
| C10-H27 | 1.099 |
| C10-H28 | 1.090 |
| C11-H29 | 1.089 |
| C11-H30 | 1.103 |

| angle | value (degrees) |
| --- | --- |
| C1-C2-N3 | 113.1 |
| C2-N3-C4 | 110.2 |
| C2-N3-C11 | 111.8 |
| C4-N3-C11 | 109.2 |
| N3-C4-C5 | 110.9 |
| C4-C5-N6 | 109.1 |
| C5-N6-N7 | 110.3 |
| C5-N6-C10 | 110.0 |
| N7-N6-C10 | 115.4 |
| N6-N7-C8 | 114.6 |
| N6-N7-C9 | 109.3 |
| C8-N7-C9 | 111.1 |
| N6-C10-C11 | 109.0 |
| C10-C11-N3 | 110.3 |